**Electron affinities of radicals (computed, gas phase, 298.15 K, from a machine-learned potential, ±0.5 kcal/mol)**

| radical | anion | electron affinity (kcal/mol) |
| --- | --- | --- |
| [O]B(O)C=CB(O)O | [O-]B(O)C=CB(O)O | 96.1 |
| [O]B(O)C=CC(F)F | [O-]B(O)C=CC(F)F | 84.0 |
| [O]B(O)C=CC1CCC1 | [O-]B(O)C=CC1CCC1 | 71.0 |